## Effects of one substituent (calculated, isolated molecules, 298.15 K, machine-learned potential, ±0.6 kcal/mol)

### Deprotonation enthalpy

substituent: molecule, product, deprotonation enthalpy (kcal/mol)
- acetamido: CC(=O)NCCC(C)C=O, CC(=O)NCC[C-](C)C=O, 346.1
- carbamoyl: CC(C=O)CCC(N)=O, C[C-](C=O)CCC(N)=O, 346.2
- formyl: CC(C=O)CCC=O, C[C-](C=O)CCC=O, 356.3
- benzyl: CC(C=O)CCCc1ccccc1, C[C-](C=O)CCCc1ccccc1, 359.6
- phenyl: CC(C=O)CCc1ccccc1, C[C-](C=O)CCc1ccccc1, 360.0
- methoxycarbonyl: COC(=O)CCC(C)C=O, COC(=O)CC[C-](C)C=O, 360.6
- tert-butyl: CC(C=O)CCC(C)(C)C, C[C-](C=O)CCC(C)(C)C, 361.0
- amino: CC(C=O)CCN, C[C-](C=O)CCN, 361.0
- methoxy: COCCC(C)C=O, COCC[C-](C)C=O, 362.2
- vinyl: C=CCCC(C)C=O, C=CCC[C-](C)C=O, 362.7
- ethyl: CCCCC(C)C=O, CCCC[C-](C)C=O, 362.9
- cyclopropyl: CC(C=O)CCC1CC1, C[C-](C=O)CCC1CC1, 363.0

### Proton affinity

substituent: molecule, product, proton affinity (kcal/mol)
- nitro: O=[N+]([O-])c1cccnc1[N+](=O)[O-], O=[N+]([O-])c1ccc[nH+]c1[N+](=O)[O-], 194.9
- sulfooxy: O=[N+]([O-])c1cccnc1OS(=O)(=O)O, O=[N+]([O-])c1ccc[nH+]c1OS(=O)(=O)O, 200.8
- peroxycarboxy: O=C(OO)c1ncccc1[N+](=O)[O-], O=C(OO)c1[nH+]cccc1[N+](=O)[O-], 203.4
- bromo: O=[N+]([O-])c1cccnc1Br, O=[N+]([O-])c1ccc[nH+]c1Br, 205.6
- mercapto: O=[N+]([O-])c1cccnc1S, O=[N+]([O-])c1ccc[nH+]c1S, 208.0
- acetyl: CC(=O)c1ncccc1[N+](=O)[O-], CC(=O)c1[nH+]cccc1[N+](=O)[O-], 210.6
- hydroxy: O=[N+]([O-])c1cccnc1O, O=[N+]([O-])c1ccc[nH+]c1O, 210.9
- methylperoxy: COOc1ncccc1[N+](=O)[O-], COOc1[nH+]cccc1[N+](=O)[O-], 214.2
- isopropenyl: C=C(C)c1ncccc1[N+](=O)[O-], C=C(C)c1[nH+]cccc1[N+](=O)[O-], 214.2
- phenyl: O=[N+]([O-])c1cccnc1-c1ccccc1, O=[N+]([O-])c1ccc[nH+]c1-c1ccccc1, 217.2
- hydroxymethyl: O=[N+]([O-])c1cccnc1CO, O=[N+]([O-])c1ccc[nH+]c1CO, 217.2
- dimethylamino: CN(C)c1ncccc1[N+](=O)[O-], CN(C)c1[nH+]cccc1[N+](=O)[O-], 219.7